Conformers (computed, gas phase, atoms numbered as in the SMILES, hydrogens last, ±0.1 kcal/mol)

C=C(/C=C/S)c1ccc(OC)cc1

conformer: shape, energy above the lowest (kcal/mol)
1: C1-C2-C3-C4 -170°; C3-C4-S5-H18 0°; C1-C2-C6-C7 52°; C8-C9-O10-C11 179°, 0.00
2: C1-C2-C3-C4 -170°; C3-C4-S5-H18 174°; C1-C2-C6-C7 -125°; C8-C9-O10-C11 -180°, 0.15
3: C1-C2-C3-C4 38°; C3-C4-S5-H18 -151°; C1-C2-C6-C7 31°; C8-C9-O10-C11 179°, 1.31
4: C1-C2-C3-C4 -40°; C3-C4-S5-H18 -5°; C1-C2-C6-C7 149°; C8-C9-O10-C11 -1°, 1.32
5: C1-C2-C3-C4 39°; C3-C4-S5-H18 4°; C1-C2-C6-C7 33°; C8-C9-O10-C11 0°, 1.40

C=C(/C=C\S)c1ccc(OC)cc1

1: C1-C2-C3-C4 52°; C3-C4-S5-H18 3°; C1-C2-C6-C7 30°; C8-C9-O10-C11 -180°, 0.00
2: C1-C2-C3-C4 -148°; C3-C4-S5-H18 1°; C1-C2-C6-C7 -135°; C8-C9-O10-C11 -1°, 0.04
3: C1-C2-C3-C4 150°; C3-C4-S5-H18 -1°; C1-C2-C6-C7 -46°; C8-C9-O10-C11 0°, 0.06
4: C1-C2-C3-C4 51°; C3-C4-S5-H18 3°; C1-C2-C6-C7 32°; C8-C9-O10-C11 -1°, 0.12
5: C1-C2-C3-C4 -175°; C3-C4-S5-H18 178°; C1-C2-C6-C7 83°; C8-C9-O10-C11 1°, 0.99

C[Si](C)(C)[C@@H]1CN1

1: C1-Si2-C5-C6 20°, 0.00
2: C1-Si2-C5-C6 156°, 0.26

CSCc1ncn(C(F)(F)/C=N/O)n1

1: C1-S2-C3-C4 -76°; S2-C3-C4-N5 77°; C6-N7-C8-F9 99°; N7-C8-C11-N12 117°; C11-N12-O13-H22 180°, 0.00
2: C1-S2-C3-C4 71°; S2-C3-C4-N5 85°; C6-N7-C8-F9 99°; N7-C8-C11-N12 114°; C11-N12-O13-H22 -180°, 0.06
3: C1-S2-C3-C4 -69°; S2-C3-C4-N5 -83°; C6-N7-C8-F9 98°; N7-C8-C11-N12 117°; C11-N12-O13-H22 -180°, 0.07
4: C1-S2-C3-C4 -77°; S2-C3-C4-N5 74°; C6-N7-C8-F9 18°; N7-C8-C11-N12 -116°; C11-N12-O13-H22 179°, 0.11

N=C(COc1ccccc1)OCc1ccccc1

1: N1-C2-C3-O4 -9°; C2-C3-O4-C5 -78°; C3-O4-C5-C6 -173°; N1-C2-O11-C12 7°; C2-O11-C12-C13 89°, 0.00
2: N1-C2-C3-O4 8°; C2-C3-O4-C5 179°; C3-O4-C5-C6 -175°; N1-C2-O11-C12 4°; C2-O11-C12-C13 89°, 0.61
3: N1-C2-C3-O4 0°; C2-C3-O4-C5 180°; C3-O4-C5-C6 -180°; N1-C2-O11-C12 0°; C2-O11-C12-C13 180°, 0.67
4: N1-C2-C3-O4 9°; C2-C3-O4-C5 82°; C3-O4-C5-C6 170°; N1-C2-O11-C12 3°; C2-O11-C12-C13 -180°, 0.72
5: N1-C2-C3-O4 7°; C2-C3-O4-C5 82°; C3-O4-C5-C6 -11°; N1-C2-O11-C12 2°; C2-O11-C12-C13 180°, 0.88

CO[C@@H]1CC[C@@H](Cl)C[C@@H](Cl)CN1P(C)C

1: C1-O2-C3-C4 -165°; C11-N12-P13-C14 58°, 0.00
2: C1-O2-C3-C4 -84°; C11-N12-P13-C14 43°, 3.55
3: C1-O2-C3-C4 -111°; C11-N12-P13-C14 45°, 3.61
4: C1-O2-C3-C4 -162°; C11-N12-P13-C14 -65°, 4.64
5: C1-O2-C3-C4 58°; C11-N12-P13-C14 56°, 5.61